Calculated positions (Å), relaxed molecules. Atoms in no particular order

| atom | x (Å) | y (Å) | z (Å) |
| --- | --- | --- | --- |
| C1 | 0.502 | 0.028 | 0.838 |
| H2 | 1.276 | -1.869 | 0.074 |
| H3 | 0.990 | 0.518 | 2.884 |
| H4 | 2.520 | 0.759 | 0.965 |
| H5 | -0.693 | 0.034 | 2.653 |
| H6 | 2.005 | 0.421 | -0.692 |
| C7 | 0.891 | -1.441 | 0.999 |
| C8 | 0.135 | 0.592 | 2.211 |
| H9 | 0.043 | -2.042 | 1.333 |
| H10 | -1.541 | -0.434 | 0.454 |
| O11 | -1.236 | 1.461 | -0.155 |
| H12 | -0.160 | 1.635 | 2.134 |
| C13 | -0.618 | -0.429 | -1.469 |
| O14 | -2.290 | -0.139 | -3.133 |
| H15 | -0.413 | 0.577 | -3.078 |
| C16 | -1.991 | -0.622 | -2.068 |
| H17 | 1.676 | -1.532 | 1.749 |
| O18 | 0.124 | 0.443 | -2.284 |
| H19 | 1.428 | 1.865 | 0.141 |
| H20 | -0.726 | 1.877 | -0.857 |
| H21 | -2.703 | -1.231 | -1.490 |
| C22 | 1.682 | 0.813 | 0.270 |
| C23 | -0.753 | 0.136 | -0.051 |
| H24 | -0.150 | -1.420 | -1.429 |

Bonds of each atom but hydrogen, with their lengths:
C1: C7 1.528, C8 1.529, C22 1.527, C23 1.542
C7: C1 1.528, H2 1.090, H9 1.092, H17 1.089
C8: C1 1.529, H3 1.091, H5 1.092, H12 1.087
O11: H20 0.962, C23 1.414
C13: C16 1.510, O18 1.405, C23 1.532, H24 1.097
O14: C16 1.207
C16: C13 1.510, O14 1.207, H21 1.101
O18: C13 1.405, H15 0.968
C22: C1 1.527, H4 1.090, H6 1.088, H19 1.090
C23: C1 1.542, H10 1.096, O11 1.414, C13 1.532

Double bond: O14=C16

SMILES: CC(C)(C)[C@@H](O)[C@H](O)C=O

Atoms in the order of the SMILES: C8, C1, C22, C7, C23, O11, C13, O18, C16, O14

| atom | x (Å) | y (Å) | z (Å) |
| --- | --- | --- | --- |
| S1 | -1.314 | -0.896 | 0.822 |
| C2 | -0.210 | -1.094 | 2.113 |
| H3 | -1.921 | 0.680 | -2.867 |
| B4 | -0.489 | 0.537 | -1.508 |
| C5 | -0.158 | -0.015 | -0.102 |
| H6 | 0.268 | 1.539 | -3.033 |
| O7 | 0.504 | 1.203 | -2.168 |
| H8 | 1.824 | -0.538 | 2.566 |
| C9 | 1.024 | 0.101 | 0.593 |
| Cl10 | -0.661 | -1.949 | 3.524 |
| O11 | -1.748 | 0.326 | -1.994 |
| C12 | 1.004 | -0.515 | 1.867 |
| H13 | 1.879 | 0.621 | 0.186 |

Bonds of each atom but hydrogen, with their lengths:
S1: C2 1.710, C5 1.722
C2: S1 1.710, Cl10 1.710, C12 1.367
B4: C5 1.546, O7 1.366, O11 1.366
C5: S1 1.722, B4 1.546, C9 1.376
O7: B4 1.366, H6 0.958
C9: C5 1.376, C12 1.415, H13 1.080
Cl10: C2 1.710
O11: H3 0.958, B4 1.366
C12: C2 1.367, H8 1.078, C9 1.415

Aromatic bonds: S1:C2, S1:C5, C2:C12, C5:C9, C9:C12

SMILES: OB(O)c1ccc(Cl)s1

Atoms in the order of the SMILES: O11, B4, O7, C5, C9, C12, C2, Cl10, S1

| atom | x (Å) | y (Å) | z (Å) |
| --- | --- | --- | --- |
| C1 | -0.546 | 2.300 | -0.901 |
| H2 | 0.812 | 0.194 | -1.904 |
| H3 | -1.218 | 3.118 | -0.663 |
| H4 | 1.149 | -0.517 | 2.315 |
| O5 | -0.673 | -1.118 | -1.277 |
| H6 | 2.227 | 3.617 | 0.633 |
| H7 | -0.324 | -0.070 | 0.474 |
| C8 | -1.039 | 1.259 | -1.594 |
| C9 | -2.164 | -2.799 | 0.289 |
| C10 | -0.260 | 0.054 | -2.010 |
| C11 | -1.318 | -1.943 | 0.857 |
| H12 | 2.533 | -1.636 | 2.285 |
| H13 | -0.478 | -0.198 | -3.045 |
| H14 | 1.518 | 1.633 | -0.579 |
| H15 | -2.088 | 1.264 | -1.862 |
| C16 | -0.366 | -1.093 | 0.081 |
| H17 | 0.538 | 4.347 | 0.460 |
| H18 | -1.289 | -1.834 | 1.933 |
| S19 | 1.361 | -1.741 | 0.266 |
| H20 | -2.209 | -2.902 | -0.785 |
| C21 | 0.817 | 2.443 | -0.412 |
| C22 | 1.479 | -1.521 | 2.048 |
| O23 | 2.258 | -0.709 | -0.321 |
| H24 | -2.833 | -3.395 | 0.892 |
| C25 | 1.217 | 3.527 | 0.265 |
| H26 | 0.897 | -2.283 | 2.560 |

Bonds of each atom but hydrogen, with their lengths:
C1: H3 1.085, C8 1.344, C21 1.455
O5: C10 1.443, C16 1.392
C8: C1 1.344, C10 1.494, H15 1.083
C9: C11 1.331, H20 1.080, H24 1.080
C10: H2 1.086, O5 1.443, C8 1.494, H13 1.087
C11: C9 1.331, C16 1.494, H18 1.082
C16: O5 1.392, H7 1.097, C11 1.494, S19 1.854
S19: C16 1.854, C22 1.799, O23 1.488
C21: C1 1.455, H14 1.084, C25 1.339
C22: H4 1.090, H12 1.086, S19 1.799, H26 1.087
O23: S19 1.488
C25: H6 1.079, H17 1.082, C21 1.339

Double bonds: C1=C8, C9=C11, S19=O23, C21=C25

SMILES: C=C/C=C\CO[C@@H](C=C)[S@](C)=O

Atoms in the order of the SMILES: C25, C21, C1, C8, C10, O5, C16, C11, C9, S19, C22, O23

| atom | x (Å) | y (Å) | z (Å) |
| --- | --- | --- | --- |
| H1 | -3.451 | -1.482 | 0.988 |
| H2 | 3.573 | 2.170 | -1.032 |
| H3 | 1.875 | 1.702 | -2.768 |
| C4 | 0.759 | 0.346 | -1.544 |
| H5 | 0.020 | 0.125 | -2.299 |
| C6 | 0.677 | -0.261 | -0.296 |
| C7 | -1.588 | -0.608 | 0.372 |
| N8 | -1.552 | 0.393 | 1.382 |
| C9 | 1.805 | 1.227 | -1.800 |
| C10 | -2.253 | -0.033 | -0.828 |
| C11 | 2.761 | 1.490 | -0.824 |
| N12 | -2.770 | 0.376 | -1.777 |
| H13 | 3.421 | 1.056 | 1.173 |
| C14 | 2.675 | 0.864 | 0.415 |
| H15 | -1.173 | 0.010 | 2.238 |
| H16 | -2.384 | -2.576 | 0.060 |
| C17 | -2.429 | -1.801 | 0.817 |
| H18 | 1.550 | -0.521 | 1.635 |
| O19 | -0.331 | -1.170 | -0.025 |
| Cl20 | -1.811 | -2.485 | 2.333 |
| C21 | 1.629 | -0.013 | 0.684 |
| H22 | -1.005 | 1.194 | 1.096 |

Bonds of each atom but hydrogen, with their lengths:
C4: H5 1.079, C6 1.390, C9 1.391
C6: C4 1.390, O19 1.384, C21 1.389
C7: N8 1.422, C10 1.488, C17 1.526, O19 1.433
N8: C7 1.422, H15 1.011, H22 1.011
C9: H3 1.081, C4 1.391, C11 1.391
C10: C7 1.488, N12 1.155
C11: H2 1.079, C9 1.391, C14 1.391
N12: C10 1.155
C14: C11 1.391, H13 1.081, C21 1.391
C17: H1 1.084, C7 1.526, H16 1.084, Cl20 1.774
O19: C6 1.384, C7 1.433
Cl20: C17 1.774
C21: C6 1.389, C14 1.391, H18 1.081

Triple bond: C10#N12
Aromatic bonds: C4:C6, C4:C9, C6:C21, C9:C11, C11:C14, C14:C21

SMILES: N#C[C@@](N)(CCl)Oc1ccccc1

Atoms in the order of the SMILES: N12, C10, C7, N8, C17, Cl20, O19, C6, C21, C14, C11, C9, C4

| atom | x (Å) | y (Å) | z (Å) |
| --- | --- | --- | --- |
| H1 | -1.936 | 0.884 | -0.719 |
| C2 | -0.063 | -1.527 | -1.859 |
| H3 | 1.129 | -1.044 | -0.187 |
| F4 | -0.816 | -2.473 | -1.273 |
| H5 | 1.007 | 0.229 | -1.400 |
| F6 | 1.265 | 0.483 | 2.109 |
| C7 | 0.441 | -0.531 | -0.860 |
| F8 | 1.267 | 2.638 | 2.136 |
| F9 | -0.310 | 1.550 | 3.107 |
| H10 | -1.458 | -0.603 | 1.155 |
| Si11 | -0.905 | 0.303 | 0.141 |
| F12 | 0.927 | -2.157 | -2.498 |
| C13 | 0.485 | 1.576 | 2.039 |
| O14 | -0.208 | 1.617 | 0.904 |
| F15 | -0.826 | -0.946 | -2.796 |

Bonds of each atom but hydrogen, with their lengths:
C2: F4 1.344, C7 1.498, F12 1.336, F15 1.341
F4: C2 1.344
F6: C13 1.345
C7: C2 1.498, H3 1.091, H5 1.091, Si11 1.873
F8: C13 1.322
F9: C13 1.332
Si11: H1 1.463, C7 1.873, H10 1.468, O14 1.672
F12: C2 1.336
C13: F6 1.345, F8 1.322, F9 1.332, O14 1.330
O14: Si11 1.672, C13 1.330
F15: C2 1.341

SMILES: FC(F)(F)C[SiH2]OC(F)(F)F

Atoms in the order of the SMILES: F15, C2, F4, F12, C7, Si11, O14, C13, F9, F8, F6

| atom | x (Å) | y (Å) | z (Å) |
| --- | --- | --- | --- |
| F1 | -4.669 | 3.188 | 1.284 |
| H2 | -1.624 | 0.928 | -1.126 |
| C3 | 2.082 | -2.801 | -2.275 |
| C4 | -1.933 | 1.333 | -0.172 |
| C5 | -3.140 | 2.013 | -0.060 |
| H6 | -0.799 | -1.290 | 0.163 |
| C7 | 3.322 | -0.785 | -1.778 |
| H8 | -3.016 | 2.812 | 3.231 |
| C9 | 1.100 | -2.404 | -1.375 |
| C10 | 0.503 | -0.506 | 1.734 |
| H11 | 2.413 | 0.537 | -0.350 |
| C12 | -3.501 | 2.530 | 1.171 |
| Cl13 | 4.418 | -2.469 | -3.584 |
| H14 | 4.187 | -0.163 | -1.950 |
| H15 | 0.233 | -3.035 | -1.221 |
| N16 | 0.152 | 0.546 | 0.796 |
| C17 | 3.188 | -1.985 | -2.465 |
| H18 | -0.228 | -0.770 | 2.488 |
| H19 | -3.794 | 2.145 | -0.909 |
| C20 | -2.700 | 2.391 | 2.288 |
| C21 | 0.172 | -0.829 | 0.314 |
| C22 | -1.107 | 1.176 | 0.940 |
| H23 | 1.993 | -3.726 | -2.823 |
| C24 | 2.333 | -0.402 | -0.881 |
| C25 | -1.495 | 1.708 | 2.166 |
| H26 | -0.848 | 1.596 | 3.026 |
| H27 | 1.539 | -0.523 | 2.044 |
| C28 | 1.216 | -1.209 | -0.669 |

Bonds of each atom but hydrogen, with their lengths:
F1: C12 1.345
C3: C9 1.390, C17 1.388, H23 1.079
C4: H2 1.081, C5 1.390, C22 1.394
C5: C4 1.390, C12 1.383, H19 1.080
C7: H14 1.079, C17 1.389, C24 1.389
C9: C3 1.390, H15 1.083, C28 1.393
C10: N16 1.452, H18 1.083, C21 1.493, H27 1.082
C12: F1 1.345, C5 1.383, C20 1.382
Cl13: C17 1.732
N16: C10 1.452, C21 1.457, C22 1.415
C17: C3 1.388, C7 1.389, Cl13 1.732
C20: H8 1.080, C12 1.382, C25 1.390
C21: H6 1.085, C10 1.493, N16 1.457, C28 1.483
C22: C4 1.394, N16 1.415, C25 1.392
C24: C7 1.389, H11 1.082, C28 1.394
C25: C20 1.390, C22 1.392, H26 1.082
C28: C9 1.393, C21 1.483, C24 1.394

Aromatic bonds: C3:C9, C3:C17, C4:C5, C4:C22, C5:C12, C7:C17, C7:C24, C9:C28, C12:C20, C20:C25, C22:C25, C24:C28

SMILES: Fc1ccc(N2C[C@@H]2c2ccc(Cl)cc2)cc1

Atoms in the order of the SMILES: F1, C12, C20, C25, C22, N16, C10, C21, C28, C24, C7, C17, Cl13, C3, C9, C4, C5

| atom | x (Å) | y (Å) | z (Å) |
| --- | --- | --- | --- |
| H1 | -0.128 | 1.156 | -2.546 |
| H2 | 0.404 | -2.452 | -1.218 |
| C3 | 0.131 | 0.380 | -0.572 |
| H4 | -1.920 | -0.877 | -2.355 |
| O5 | -0.818 | 3.298 | 0.706 |
| H6 | 1.599 | 1.298 | 0.689 |
| C7 | 0.709 | 1.579 | 0.124 |
| H8 | 0.970 | 2.345 | -0.600 |
| C9 | -0.841 | -0.992 | -2.224 |
| C10 | 0.987 | -1.405 | 0.999 |
| C11 | -0.227 | 0.328 | -1.856 |
| C12 | -0.499 | -1.881 | -1.015 |
| H13 | -1.461 | 3.557 | 1.379 |
| N14 | 0.979 | -0.936 | 2.273 |
| H15 | 1.784 | -1.132 | 2.840 |
| O16 | -0.622 | 1.597 | 2.139 |
| H17 | 0.355 | -0.189 | 2.536 |
| H18 | -1.295 | -2.579 | -0.764 |
| H19 | -1.043 | -0.773 | 0.802 |
| C20 | -0.183 | -0.922 | 0.143 |
| C21 | -0.289 | 2.133 | 1.107 |
| O22 | 1.858 | -2.138 | 0.571 |
| H23 | -0.449 | -1.392 | -3.157 |

Bonds of each atom but hydrogen, with their lengths:
C3: C7 1.502, C11 1.334, C20 1.518
O5: H13 0.966, C21 1.341
C7: C3 1.502, H6 1.091, H8 1.086, C21 1.506
C9: H4 1.093, C11 1.502, C12 1.539, H23 1.088
C10: N14 1.358, C20 1.528, O22 1.216
C11: H1 1.082, C3 1.334, C9 1.502
C12: H2 1.088, C9 1.539, H18 1.088, C20 1.536
N14: C10 1.358, H15 1.004, H17 1.008
O16: C21 1.210
C20: C3 1.518, C10 1.528, C12 1.536, H19 1.094
C21: O5 1.341, C7 1.506, O16 1.210
O22: C10 1.216

Double bonds: C3=C11, C10=O22, O16=C21

SMILES: NC(=O)[C@@H]1CCC=C1CC(=O)O

Atoms in the order of the SMILES: N14, C10, O22, C20, C12, C9, C11, C3, C7, C21, O16, O5

| atom | x (Å) | y (Å) | z (Å) |
| --- | --- | --- | --- |
| F1 | 4.537 | 3.830 | -2.135 |
| C2 | -2.594 | -4.051 | 2.401 |
| H3 | -3.926 | -2.431 | 1.916 |
| O4 | -2.378 | -3.469 | 3.663 |
| F5 | 3.660 | 3.026 | -3.932 |
| H6 | -3.856 | -3.717 | 0.687 |
| C7 | -1.676 | -1.406 | 1.116 |
| F8 | 2.806 | 4.767 | -3.000 |
| H9 | 0.156 | 0.280 | -2.245 |
| C10 | 2.484 | 2.705 | -1.918 |
| C11 | 1.615 | 2.081 | 0.229 |
| C12 | -0.090 | 0.331 | 0.495 |
| O13 | -2.362 | -2.403 | 0.552 |
| C14 | 1.649 | 1.774 | -2.531 |
| H15 | -1.664 | -4.422 | 1.956 |
| H16 | -0.093 | 0.582 | 1.550 |
| C17 | 3.376 | 3.579 | -2.749 |
| H18 | 1.667 | 1.658 | -3.604 |
| C19 | -0.867 | -0.690 | 0.112 |
| O20 | -1.717 | -1.133 | 2.296 |
| H21 | 3.120 | 3.583 | -0.067 |
| C22 | 2.468 | 2.862 | -0.538 |
| H23 | -0.934 | -1.040 | -0.908 |
| C24 | 0.801 | 0.997 | -1.759 |
| C25 | 0.775 | 1.136 | -0.367 |
| H26 | -3.243 | -4.911 | 2.568 |
| H27 | -2.036 | -2.580 | 3.507 |
| C28 | -3.276 | -3.136 | 1.400 |
| H29 | 1.600 | 2.198 | 1.304 |

Bonds of each atom but hydrogen, with their lengths:
F1: C17 1.337
C2: O4 1.406, H15 1.096, H26 1.090, C28 1.518
O4: C2 1.406, H27 0.965
F5: C17 1.336
C7: O13 1.335, C19 1.475, O20 1.212
F8: C17 1.341
C10: C14 1.393, C17 1.500, C22 1.389
C11: C22 1.388, C25 1.398, H29 1.081
C12: H16 1.084, C19 1.339, C25 1.463
O13: C7 1.335, C28 1.446
C14: C10 1.393, H18 1.079, C24 1.385
C17: F1 1.337, F5 1.336, F8 1.341, C10 1.500
C19: C7 1.475, C12 1.339, H23 1.080
O20: C7 1.212
C22: C10 1.389, C11 1.388, H21 1.080
C24: H9 1.080, C14 1.385, C25 1.399
C25: C11 1.398, C12 1.463, C24 1.399
C28: C2 1.518, H3 1.089, H6 1.087, O13 1.446

Double bonds: C7=O20, C12=C19
Aromatic bonds: C10:C14, C10:C22, C11:C22, C11:C25, C14:C24, C24:C25

SMILES: O=C(/C=C/c1ccc(C(F)(F)F)cc1)OCCO

Atoms in the order of the SMILES: O20, C7, C19, C12, C25, C24, C14, C10, C17, F8, F5, F1, C22, C11, O13, C28, C2, O4